Calculated bonds broken and formed (isolated molecules, 298.15 K, bond dissociation enthalpies in kcal/mol, from a machine-learned potential, ±0.5 kcal/mol):

COc1ccnc(C(C)C)n1 + Cl -> CC(C)c1nccc(Cl)n1 + CO; broken C-O in COc1ccnc(C(C)C)n1 105.4, Cl-H in Cl 103.0; formed C-Cl in CC(C)c1nccc(Cl)n1 92.0, O-H in CO 104.7; ΔH 208.4 - 196.7 = 11.7 kcal/mol